Enthalpies of isomers, computed (gas phase, 298.15 K, ±0.6 kcal/mol)

C8H13NO2

isomer: ΔH relative to the lowest isomer listed (kcal/mol)
CC(=O)O[C@@H](C#N)CC(C)C: 0.0
COC(=O)/C=C(\CN)C1CC1: 32.6
O=C[C@@H]1CN(C2CC2)CCO1: 46.9
CC#C[C@@H](O)C(=O)CN(C)C: 58.6

C13H16FOP

C=CO[C@@H](/C=C/c1ccc(F)cc1)P(C)C: 0.0
C=C(CO/C=C\c1ccc(F)cc1)P(C)C: 0.5